Relaxed molecules: computed positions (Å); atoms in the order of the SMILES, hydrogens last

C=CC/C=C/CC(=O)O:

Double bonds: C1=C2, C4=C5, C7=O8

C4=C5 E: C3 and C6 on opposite sides

C1: at (1.849, -3.146, -0.759)
C2: at (1.008, -2.353, -0.096)
C3: at (-0.231, -1.747, -0.689)
C4: at (-0.148, -0.249, -0.716)
C5: at (-0.946, 0.560, -0.021)
C6: at (-0.831, 2.048, -0.046)
C7: at (-0.652, 2.641, 1.328)
O8: at (-0.783, 2.061, 2.372)
O9: at (-0.336, 3.952, 1.257)
H10: at (2.733, -3.547, -0.287)
H11: at (1.668, -3.414, -1.792)
H12: at (1.217, -2.092, 0.935)
H13: at (-1.105, -2.042, -0.104)
H14: at (-0.367, -2.134, -1.702)
H15: at (0.640, 0.178, -1.328)
H16: at (-1.719, 0.140, 0.611)
H17: at (-0.004, 2.375, -0.675)
H18: at (-1.732, 2.509, -0.459)
H19: at (-0.260, 4.260, 2.169)

NC(=O)c1ccc(OP(=O)(O)O)cc1:

Double bonds: C2=O3, P9=O10
Aromatic bonds: C4:C5, C4:C14, C5:C6, C6:C7, C7:C13, C13:C14

N1: at (2.555, -1.632, 2.781)
C2: at (1.752, -2.222, 1.845)
O3: at (1.589, -3.427, 1.803)
C4: at (1.062, -1.300, 0.891)
C5: at (0.554, -1.852, -0.284)
C6: at (-0.095, -1.054, -1.211)
C7: at (-0.240, 0.301, -0.950)
O8: at (-0.862, 1.061, -1.933)
P9: at (-1.986, 2.118, -1.596)
O10: at (-1.629, 3.227, -0.724)
O11: at (-3.148, 1.192, -1.071)
O12: at (-2.443, 2.520, -3.046)
C13: at (0.248, 0.877, 0.214)
C14: at (0.897, 0.062, 1.134)
H15: at (3.110, -2.261, 3.333)
H16: at (2.924, -0.715, 2.618)
H17: at (0.674, -2.912, -0.448)
H18: at (-0.492, -1.461, -2.129)
H19: at (-3.681, 1.637, -0.407)
H20: at (-2.145, 3.405, -3.269)
H21: at (0.110, 1.932, 0.392)
H22: at (1.249, 0.504, 2.057)

CN(C[SiH3])C(=O)CS(C)(=O)=O:

Double bonds: C5=O6, S8=O10, S8=O11

C1: at (-1.307, -1.363, 1.052)
N2: at (-0.554, -1.194, -0.175)
C3: at (-1.321, -1.310, -1.415)
Si4: at (-2.055, 0.352, -1.941)
C5: at (0.722, -0.771, -0.290)
O6: at (1.236, -0.535, -1.378)
C7: at (1.546, -0.551, 0.963)
S8: at (1.379, 1.122, 1.565)
C9: at (1.993, 2.115, 0.246)
O10: at (2.256, 1.257, 2.690)
O11: at (-0.024, 1.388, 1.715)
H12: at (-1.667, -2.390, 1.124)
H13: at (-2.162, -0.686, 1.056)
H14: at (-0.709, -1.124, 1.921)
H15: at (-0.662, -1.679, -2.198)
H16: at (-2.108, -2.048, -1.255)
H17: at (-3.077, 0.768, -0.960)
H18: at (-2.690, 0.201, -3.265)
H19: at (-0.995, 1.372, -1.998)
H20: at (1.287, -1.173, 1.817)
H21: at (2.590, -0.702, 0.710)
H22: at (1.425, 1.907, -0.656)
H23: at (3.048, 1.900, 0.102)
H24: at (1.851, 3.142, 0.573)

CC(C)C[C@@H](O)[C@H](O)C(C)C:

C5 [C@@H]: H21, O6, C7 clockwise seen from C4
C7 [C@H]: H23, O8, C9 anticlockwise seen from C5

C1: at (-2.165, 0.863, 3.070)
C2: at (-1.408, 1.236, 1.800)
C3: at (-2.357, 1.860, 0.783)
C4: at (-0.696, 0.007, 1.239)
C5: at (0.215, 0.294, 0.052)
O6: at (1.204, 1.256, 0.382)
C7: at (0.879, -0.974, -0.482)
O8: at (1.777, -1.483, 0.511)
C9: at (1.710, -0.763, -1.743)
C10: at (0.900, -0.099, -2.850)
C11: at (2.279, -2.092, -2.226)
H12: at (-2.938, 0.123, 2.852)
H13: at (-2.653, 1.735, 3.505)
H14: at (-1.497, 0.439, 3.819)
H15: at (-0.641, 1.971, 2.053)
H16: at (-3.110, 1.135, 0.466)
H17: at (-2.879, 2.711, 1.221)
H18: at (-1.833, 2.216, -0.101)
H19: at (-0.104, -0.441, 2.045)
H20: at (-1.445, -0.735, 0.937)
H21: at (-0.381, 0.735, -0.747)
H22: at (1.900, 0.773, 0.843)
H23: at (0.099, -1.716, -0.695)
H24: at (1.259, -1.857, 1.227)
H25: at (2.537, -0.103, -1.473)
H26: at (1.481, -0.075, -3.771)
H27: at (0.628, 0.926, -2.603)
H28: at (-0.017, -0.659, -3.053)
H29: at (2.916, -1.938, -3.096)
H30: at (2.866, -2.576, -1.449)
H31: at (1.473, -2.768, -2.519)

FC(F)[C@@H]1C[C@@H]1c1ccccc1:

Aromatic bonds: C7:C8, C7:C12, C8:C9, C9:C10, C10:C11, C11:C12

F1: at (-1.200, 0.884, 3.303)
C2: at (-0.903, 0.942, 1.975)
F3: at (-1.036, 2.247, 1.608)
C4: at (-1.843, 0.094, 1.197)
C5: at (-1.559, -1.379, 1.107)
C6: at (-1.383, -0.517, -0.106)
C7: at (-0.025, -0.230, -0.657)
C8: at (0.259, 1.030, -1.191)
C9: at (1.511, 1.305, -1.724)
C10: at (2.499, 0.325, -1.732)
C11: at (2.225, -0.931, -1.205)
C12: at (0.969, -1.205, -0.671)
H13: at (0.143, 0.662, 1.849)
H14: at (-2.872, 0.413, 1.268)
H15: at (-2.398, -2.055, 1.148)
H16: at (-0.663, -1.732, 1.599)
H17: at (-2.162, -0.591, -0.853)
H18: at (-0.502, 1.798, -1.170)
H19: at (1.719, 2.287, -2.126)
H20: at (3.475, 0.541, -2.143)
H21: at (2.986, -1.698, -1.209)
H22: at (0.759, -2.185, -0.262)

CCc1ncccc1-c1ccc(Cl)cc1:

Aromatic bonds: C3:N4, C3:C8, N4:C5, C5:C6, C6:C7, C7:C8, C9:C10, C9:C15, C10:C11, C11:C12, C12:C14, C14:C15

C1: at (-1.461, 0.787, 2.195)
C2: at (-1.868, 0.814, 0.722)
C3: at (-1.574, -0.507, 0.068)
N4: at (-2.573, -1.397, 0.100)
C5: at (-2.356, -2.622, -0.381)
C6: at (-1.138, -3.033, -0.904)
C7: at (-0.102, -2.113, -0.939)
C8: at (-0.308, -0.823, -0.457)
C9: at (0.807, 0.155, -0.492)
C10: at (1.966, -0.079, 0.249)
C11: at (3.031, 0.814, 0.217)
C12: at (2.934, 1.951, -0.572)
Cl13: at (4.251, 3.074, -0.613)
C14: at (1.798, 2.202, -1.330)
C15: at (0.741, 1.302, -1.285)
H16: at (-0.387, 0.625, 2.297)
H17: at (-1.980, -0.018, 2.715)
H18: at (-1.709, 1.728, 2.684)
H19: at (-2.939, 0.991, 0.637)
H20: at (-1.347, 1.625, 0.217)
H21: at (-3.198, -3.302, -0.341)
H22: at (-1.011, -4.038, -1.277)
H23: at (0.864, -2.381, -1.346)
H24: at (2.032, -0.965, 0.867)
H25: at (3.924, 0.635, 0.797)
H26: at (1.747, 3.087, -1.947)
H27: at (-0.142, 1.488, -1.881)